Geometry, computed (gas phase, Å, at the energy minimum)

**Cc1ccc(COC(=O)OCB(O)O)cc1, C10H13BO5**

Rotational constants (GHz): 1.324, 0.208, 0.202

29
Cc1ccc(COC(=O)OCB(O)O)cc1 C10H13BO5
H -4.750 -1.644 -0.217
O 3.661 1.571 2.424
H -1.961 -2.893 0.816
C -0.437 -1.805 -0.227
O 3.507 3.848 2.986
H 3.133 0.863 2.030
H 1.989 -1.048 -0.954
H 0.787 2.392 2.256
C -2.432 -1.143 -2.034
H -3.205 -0.885 -2.747
B 2.987 2.744 2.386
H 1.535 -0.495 -2.583
H -0.908 -0.066 -3.088
O 1.353 0.914 -1.171
H -4.181 -3.304 -0.086
H -4.649 -2.649 -1.657
C -1.735 -2.269 -0.039
H 0.337 -2.053 0.486
C -1.138 -0.682 -2.228
H 1.287 3.963 1.626
C 1.519 1.155 0.122
C -4.159 -2.415 -0.713
C 1.261 -0.485 -1.532
C -0.127 -1.008 -1.324
O 1.667 0.310 0.981
O 1.508 2.461 0.311
C -2.751 -1.943 -0.935
H 4.340 3.652 3.421
C 1.562 2.915 1.692

**Cc1ccc(NC(=O)NOc2ccccc2)cc1, C14H14N2O2**

Rotational constants (GHz): 0.853, 0.189, 0.167

32
Cc1ccc(NC(=O)NOc2ccccc2)cc1 C14H14N2O2
H -1.045 4.955 -3.332
C 0.425 -1.809 2.206
H 1.301 -1.453 2.720
H -0.476 4.948 -0.924
H -1.282 -1.383 -0.691
H 1.009 3.197 0.006
N 2.473 1.300 -0.127
C -1.831 -2.742 0.873
C 0.954 2.218 -3.246
H -3.173 -3.816 3.401
H -0.116 3.198 -4.814
H -0.130 -3.171 3.749
C -2.413 -4.291 2.778
C 0.754 3.204 -1.042
H -1.835 -4.958 3.415
H 0.568 -0.065 -0.638
C 0.123 3.202 -3.760
C -1.030 -1.774 0.287
C -1.529 -3.263 2.130
C -0.078 4.185 -1.578
H 1.372 1.446 -3.875
H -2.926 -4.893 2.031
N 0.865 -0.320 0.288
C 0.103 -1.301 0.949
C 1.260 2.231 -1.889
C -0.393 -2.780 2.774
H -2.705 -3.098 0.342
H 3.484 1.327 -0.110
O 2.598 0.061 1.757
C 2.004 0.271 0.722
C -0.398 4.190 -2.929
O 2.067 1.181 -1.473

**C#C/C(O)=C\C(=O)Cc1ccccc1, C12H10O2**

Rotational constants (GHz): 1.351, 0.361, 0.337

24
C#C/C(O)=C\C(=O)Cc1ccccc1 C12H10O2
O -0.259 0.731 2.416
C -0.334 -2.244 -2.413
C -0.420 1.660 0.240
C 1.267 -2.724 -0.684
H 2.183 -3.196 -0.360
H -2.397 -0.223 0.352
H -0.669 -2.340 -3.436
C 0.237 2.812 0.465
C -1.468 -0.562 0.812
C -1.088 -1.506 -1.504
C 0.845 -2.854 -2.004
H -2.008 -1.035 -1.826
C -0.675 -1.374 -0.181
C 0.513 -1.988 0.220
C -0.669 0.646 1.274
H 0.844 -1.882 1.245
C 1.320 3.717 2.681
H -1.705 -1.149 1.697
C 0.799 3.227 1.709
H -0.785 1.481 -0.762
H 1.431 -3.428 -2.708
H 0.881 4.450 -0.239
H 1.763 4.095 3.569
O 0.395 3.687 -0.563

**CC(=O)N[C@@H]1CC[C@H]2CC[C@@H](C#N)[C@H]2N1[C@@H](C)OC(F)(F)F, C14H20F3N3O2**

Rotational constants (GHz): 0.364, 0.261, 0.200

42
CC(=O)N[C@@H]1CC[C@H]2CC[C@@H](C#N)[C@H]2N1[C@@H](C)OC(F)(F)F C14H20F3N3O2
C 1.665 2.787 -1.425
H -0.061 2.626 0.636
C -1.731 1.502 -0.100
C 0.830 -2.997 1.246
O -4.077 -1.685 1.475
H 1.860 3.216 -2.406
C 0.747 -2.285 -1.895
H 3.552 2.263 -0.406
N -2.311 -0.809 0.401
C 2.070 0.646 -0.312
C 1.822 0.944 1.099
C 0.341 1.994 -1.390
C -0.602 2.492 -0.302
N -0.291 -0.368 -0.751
H -1.396 -1.022 2.976
H -0.992 3.471 -0.585
H -0.813 -2.308 -0.407
H 0.858 -3.361 -1.799
H -2.414 1.836 0.682
H 2.644 -0.278 -0.344
F 0.829 -4.143 0.546
H -0.724 0.172 1.262
H -2.849 -0.966 -0.440
N 1.627 1.201 2.210
H -2.401 0.423 2.930
C 0.774 0.536 -1.165
F 1.800 -3.064 2.141
C -2.417 -0.664 2.859
C 2.783 1.805 -1.023
H -0.184 2.052 -2.345
H 1.131 0.170 -2.129
H -3.040 -1.064 3.651
O 1.023 -1.923 0.481
C -1.216 0.122 0.288
H 1.613 3.615 -0.718
H -2.312 1.394 -1.021
C -3.014 -1.098 1.545
C 0.078 -1.738 -0.653
H 3.269 1.398 -1.910
F -0.339 -2.965 1.902
H 0.134 -2.066 -2.767
H 1.738 -1.859 -2.036